Computed tautomeric equilibria (gas phase, 298.15 K, ±0.02 eV)

tautomer A: tautomer B, ΔH (A to B) (eV), ΔG (A to B) (eV)
CC(=O)C(C)N=O: C=C(O)C(C)=NO, -0.501, -0.459
CC(=O)C(C)N=O: C=C(O)C(C)N=O, 0.477, 0.528
CC(=O)C(C)N=O: CC(=O)C(C)=NO, -0.907, -0.894
CC(=O)C(CC(F)(F)F)N=O: CC(O)=C(CC(F)(F)F)N=O, -0.137, -0.098
CC(=O)C(CC(F)(F)F)N=O: CC(=O)C(CC(F)(F)F)=NO, -0.813, -0.796
CC(=O)C(CC(F)(F)F)N=O: C=C(O)C(CC(F)(F)F)=NO, -0.396, -0.337
CC(=O)C(CC(F)(F)F)N=O: C=C(O)C(CC(F)(F)F)N=O, 0.498, 0.511